# Conformers, calculated (isolated molecules, atoms numbered as in the SMILES, hydrogens last, machine-learned potential, ±0.4 kJ/mol)

## C=C[C@@H](CC(=O)O)C[C@@H](C=C)[C@H]1CO1

conformer: shape | ΔE (kJ/mol)
- 1: C1-C2-C3-C4 115°; C2-C3-C4-C5 76°; C3-C4-C5-O6 102°; C4-C5-O7-H21 178°; C2-C3-C8-C9 66° | 0.0
- 2: C1-C2-C3-C4 121°; C2-C3-C4-C5 -156°; C3-C4-C5-O6 29°; C4-C5-O7-H21 -176°; C2-C3-C8-C9 176° | 0.2
- 3: C1-C2-C3-C4 116°; C2-C3-C4-C5 -63°; C3-C4-C5-O6 118°; C4-C5-O7-H21 179°; C2-C3-C8-C9 172° | 0.8
- 4: C1-C2-C3-C4 107°; C2-C3-C4-C5 -167°; C3-C4-C5-O6 13°; C4-C5-O7-H21 -178°; C2-C3-C8-C9 87° | 2.1
- 5: C1-C2-C3-C4 117°; C2-C3-C4-C5 -166°; C3-C4-C5-O6 55°; C4-C5-O7-H21 -178°; C2-C3-C8-C9 161° | 3.9

## C=C[C@@H](CC(=O)O)C[C@H](C=C)[C@@H]1CO1

- 1: C1-C2-C3-C4 115°; C2-C3-C4-C5 67°; C3-C4-C5-O6 -5°; C4-C5-O7-H21 179°; C2-C3-C8-C9 -178° | 0.0
- 2: C1-C2-C3-C4 116°; C2-C3-C4-C5 -179°; C3-C4-C5-O6 -121°; C4-C5-O7-H21 -179°; C2-C3-C8-C9 60° | 1.1
- 3: C1-C2-C3-C4 119°; C2-C3-C4-C5 -167°; C3-C4-C5-O6 23°; C4-C5-O7-H21 -178°; C2-C3-C8-C9 73° | 1.6
- 4: C1-C2-C3-C4 106°; C2-C3-C4-C5 62°; C3-C4-C5-O6 -5°; C4-C5-O7-H21 179°; C2-C3-C8-C9 63° | 3.4
- 5: C1-C2-C3-C4 -11°; C2-C3-C4-C5 -67°; C3-C4-C5-O6 -38°; C4-C5-O7-H21 178°; C2-C3-C8-C9 62° | 4.8

## C=C[C@@H](CC(=O)O)C[C@H](C=C)[C@H]1CO1

- 1: C1-C2-C3-C4 126°; C2-C3-C4-C5 -57°; C3-C4-C5-O6 116°; C4-C5-O7-H21 178°; C2-C3-C8-C9 66° | 0.0
- 2: C1-C2-C3-C4 -17°; C2-C3-C4-C5 -166°; C3-C4-C5-O6 10°; C4-C5-O7-H21 -178°; C2-C3-C8-C9 60° | 1.3
- 3: C1-C2-C3-C4 -9°; C2-C3-C4-C5 -62°; C3-C4-C5-O6 132°; C4-C5-O7-H21 -179°; C2-C3-C8-C9 168° | 3.1
- 4: C1-C2-C3-C4 118°; C2-C3-C4-C5 79°; C3-C4-C5-O6 114°; C4-C5-O7-H21 179°; C2-C3-C8-C9 179° | 3.3
- 5: C1-C2-C3-C4 126°; C2-C3-C4-C5 -174°; C3-C4-C5-O6 20°; C4-C5-O7-H21 -177°; C2-C3-C8-C9 -80° | 5.4

## C=C[C@@H](CC(=O)O)C[C@@H](C=C)CC(=O)O

- 1: C1-C2-C3-C4 121°; C2-C3-C4-C5 -64°; C3-C4-C5-O6 115°; C4-C5-O7-H22 178°; C2-C3-C8-C9 174° | 0.0
- 2: C1-C2-C3-C4 107°; C2-C3-C4-C5 -166°; C3-C4-C5-O6 15°; C4-C5-O7-H22 -178°; C2-C3-C8-C9 70° | 1.8
- 3: C1-C2-C3-C4 112°; C2-C3-C4-C5 -68°; C3-C4-C5-O6 -34°; C4-C5-O7-H22 178°; C2-C3-C8-C9 65° | 3.0
- 4: C1-C2-C3-C4 125°; C2-C3-C4-C5 -156°; C3-C4-C5-O6 30°; C4-C5-O7-H22 -176°; C2-C3-C8-C9 175° | 4.1
- 5: C1-C2-C3-C4 106°; C2-C3-C4-C5 -165°; C3-C4-C5-O6 13°; C4-C5-O7-H22 -178°; C2-C3-C8-C9 68° | 4.2

## C=C[C@@H](CC(=O)O)C[C@@H](C=C)NC(C)=O

- 1: C1-C2-C3-C4 117°; C2-C3-C4-C5 -56°; C3-C4-C5-O6 124°; C4-C5-O7-H22 180°; C2-C3-C8-C9 176° | 0.0
- 2: C1-C2-C3-C4 116°; C2-C3-C4-C5 -115°; C3-C4-C5-O6 -29°; C4-C5-O7-H22 177°; C2-C3-C8-C9 149°; hydrogen bond N12-H···O6 2.14 Å | 6.1
- 3: C1-C2-C3-C4 -117°; C2-C3-C4-C5 63°; C3-C4-C5-O6 74°; C4-C5-O7-H22 177°; C2-C3-C8-C9 71° | 7.0
- 4: C1-C2-C3-C4 108°; C2-C3-C4-C5 63°; C3-C4-C5-O6 -5°; C4-C5-O7-H22 179°; C2-C3-C8-C9 64° | 8.0
- 5: C1-C2-C3-C4 110°; C2-C3-C4-C5 75°; C3-C4-C5-O6 106°; C4-C5-O7-H22 178°; C2-C3-C8-C9 62° | 8.1

## C=C[C@@H](CC(=O)O)C[C@@H](C=C)OC(C)=O

- 1: C1-C2-C3-C4 112°; C2-C3-C4-C5 -60°; C3-C4-C5-O6 124°; C4-C5-O7-H22 180°; C2-C3-C8-C9 61° | 0.0
- 2: C1-C2-C3-C4 112°; C2-C3-C4-C5 -179°; C3-C4-C5-O6 -119°; C4-C5-O7-H22 -180°; C2-C3-C8-C9 61° | 0.0
- 3: C1-C2-C3-C4 -8°; C2-C3-C4-C5 -63°; C3-C4-C5-O6 133°; C4-C5-O7-H22 -179°; C2-C3-C8-C9 171° | 1.8
- 4: C1-C2-C3-C4 110°; C2-C3-C4-C5 -73°; C3-C4-C5-O6 -26°; C4-C5-O7-H22 177°; C2-C3-C8-C9 173° | 2.3
- 5: C1-C2-C3-C4 120°; C2-C3-C4-C5 -57°; C3-C4-C5-O6 118°; C4-C5-O7-H22 179°; C2-C3-C8-C9 -179° | 4.8